Computed proton affinities (gas phase, 298.15 K, from a machine-learned potential, ±0.02 eV)

SC=Cc1cccs1

{"ion_formed": "[SH2+]C=Cc1cccs1", "atom": "S", "proton_affinity_ev": 8.309}

CC(=O)NC1CCC(Cc2ccccc2)CC1

{"ion_formed": "CC(=[OH+])NC1CCC(Cc2ccccc2)CC1", "atom": "O", "proton_affinity_ev": 9.451}

CSCOCCc1ccccc1

{"ion_formed": "C[SH+]COCCc1ccccc1", "atom": "S", "proton_affinity_ev": 8.925}
{"ion_formed": "CSC[OH+]CCc1ccccc1", "atom": "O", "proton_affinity_ev": 8.823}